Reaction enthalpies from bond strengths, calculated (isolated molecules, 298.15 K, bond dissociation enthalpies in kcal/mol, machine-learned potential, ±0.6 kcal/mol)

CC(Br)CC1CC1 + BrBr → CBr + BrC(Br)CC1CC1; broken C-C in CC(Br)CC1CC1 90.0, Br-Br in BrBr 46.0; formed C-Br in CBr 70.2, C-Br in BrC(Br)CC1CC1 66.6; ΔH 136.0 - 136.8 = -0.8 kcal/mol

CC(C)CC=Cc1cccc(C(C)(C)C)c1 + CCl → C + CC(C)CC=Cc1cccc(C(C)(C)C)c1Cl; broken H-C in CC(C)CC=Cc1cccc(C(C)(C)C)c1 110.5, C-Cl in CCl 83.6; formed H-C in C 104.7, C-Cl in CC(C)CC=Cc1cccc(C(C)(C)C)c1Cl 90.0; ΔH 194.1 - 194.7 = -0.6 kcal/mol